Calculated positions (Å), relaxed molecules. Atoms in the order of the SMILES, hydrogens last

Positions:
C1 0.419 0.451 -0.781
C2 -0.453 -0.217 0.228
Br3 -2.252 -0.607 -0.144
N4 -0.019 -0.582 1.384
N5 0.366 -0.904 2.414
H6 0.037 1.439 -1.033
H7 0.477 -0.139 -1.695
H8 1.423 0.561 -0.376

SMILES: CC(Br)=[N+]=[N-]


Positions:
C1 -0.751 0.596 1.902
N2 -0.894 1.336 0.656
C3 -1.477 2.651 0.850
C4 0.186 1.313 -0.212
Br5 1.833 2.367 0.522
C6 0.730 -0.060 -0.547
C7 -0.341 -0.944 -1.181
S8 -0.133 -2.693 -0.763
C9 1.498 -2.928 -1.478
O10 0.046 -2.740 0.711
H11 -0.522 -0.451 1.713
H12 -1.695 0.649 2.438
H13 0.037 1.031 2.527
H14 -0.839 3.279 1.481
H15 -2.452 2.544 1.320
H16 -1.602 3.142 -0.113
H17 -0.026 1.910 -1.094
H18 1.579 0.067 -1.215
H19 1.098 -0.534 0.363
H20 -0.382 -0.863 -2.268
H21 -1.326 -0.703 -0.782
H22 2.207 -2.264 -0.987
H23 1.456 -2.740 -2.550
H24 1.771 -3.963 -1.292

SMILES: CN(C)[C@@H](Br)CC[S@@](C)=O